# Reaction enthalpies from bond strengths, calculated (gas phase, 298.15 K, bond dissociation enthalpies in kcal/mol, ±0.4 kcal/mol)

O=C(CBr)CCO + N → NC(O)CC(=O)CBr + [H][H]; broken C-H in O=C(CBr)CCO 94.9, N-H in N 107.2; formed C-N in NC(O)CC(=O)CBr 88.4, H-H in [H][H] 104.1; ΔH 202.1 - 192.5 = 9.6 kcal/mol

[SiH3]OCS + [H][H] → S + CO[SiH3]; broken S-C in [SiH3]OCS 71.0, H-H in [H][H] 104.1; formed S-H in S 90.9, C-H in CO[SiH3] 96.8; ΔH 175.1 - 187.7 = -12.6 kcal/mol